# Conformers (computed, gas phase, atoms numbered as in the SMILES, hydrogens last, ±0.1 kcal/mol)

## C[Si](C)(C)N[C@H]1CC[C@H](Br)C1

| conformer | shape | ΔE (kcal/mol) |
| --- | --- | --- |
| 1 | C1-Si2-N5-C6 179°; Si2-N5-C6-C7 145° | 0.00 |
| 2 | C1-Si2-N5-C6 -174°; Si2-N5-C6-C7 96° | 0.06 |
| 3 | C1-Si2-N5-C6 -176°; Si2-N5-C6-C7 100° | 0.79 |
| 4 | C1-Si2-N5-C6 -58°; Si2-N5-C6-C7 159° | 1.57 |
| 5 | C1-Si2-N5-C6 62°; Si2-N5-C6-C7 95° | 1.59 |

## C[Si](C)(C)N[C@H]1CC[C@@H](Br)C1

| conformer | shape | ΔE (kcal/mol) |
| --- | --- | --- |
| 1 | C1-Si2-N5-C6 -65°; Si2-N5-C6-C7 146° | 0.00 |
| 2 | C1-Si2-N5-C6 -80°; Si2-N5-C6-C7 78° | 0.21 |
| 3 | C1-Si2-N5-C6 73°; Si2-N5-C6-C7 -37° | 1.02 |
| 4 | C1-Si2-N5-C6 -42°; Si2-N5-C6-C7 -177° | 1.26 |
| 5 | C1-Si2-N5-C6 169°; Si2-N5-C6-C7 -83° | 1.40 |

## C[Si](C)(C)NC[C@H](CNN)c1cccc2oc(Cl)nc12

| conformer | shape | ΔE (kcal/mol) |
| --- | --- | --- |
| 1 | C1-Si2-N5-C6 -175°; Si2-N5-C6-C7 125°; N5-C6-C7-C8 58°; C6-C7-C8-N9 57°; C7-C8-N9-N10 173° | 0.00 |
| 2 | C1-Si2-N5-C6 -160°; Si2-N5-C6-C7 -72°; N5-C6-C7-C8 -65°; C6-C7-C8-N9 175°; C7-C8-N9-N10 -73° | 0.47 |
| 3 | C1-Si2-N5-C6 -177°; Si2-N5-C6-C7 131°; N5-C6-C7-C8 -60°; C6-C7-C8-N9 173°; C7-C8-N9-N10 88° | 0.66 |
| 4 | C1-Si2-N5-C6 177°; Si2-N5-C6-C7 131°; N5-C6-C7-C8 -63°; C6-C7-C8-N9 79°; C7-C8-N9-N10 -170° | 1.07 |
| 5 | C1-Si2-N5-C6 -178°; Si2-N5-C6-C7 172°; N5-C6-C7-C8 -175°; C6-C7-C8-N9 174°; C7-C8-N9-N10 88° | 1.43 |